**Enthalpies of isomers (calculated, gas phase, 298.15 K, ±0.9 kJ/mol)**

**C8H12N2O2**

isomer,ΔH relative to the lowest isomer listed (kJ/mol)
C=C(C)/C=N\C(=O)CNC(C)=O,11.9
C=C(C)/C=N/C(=O)CNC(C)=O,0.0

**C7H11NO2**

isomer,ΔH relative to the lowest isomer listed (kJ/mol)
C=C[C@H](C=O)N/C=C/OC,5.1
C=C[C@H](C=O)N/C=C\OC,0.0